Conformers, computed (isolated molecules, atoms numbered as in the SMILES, hydrogens last, ±0.4 kJ/mol)

**C#CC/C=C\S[C@H](C=C)C(F)F**

conformer: shape, ΔE (kJ/mol)
1: C2-C3-C4-C5 -141°; C4-C5-S6-C7 143°; C5-S6-C7-C8 -77°; S6-C7-C8-C9 112°; S6-C7-C10-F11 -177°, 0.00
2: C2-C3-C4-C5 137°; C4-C5-S6-C7 -141°; C5-S6-C7-C8 -165°; S6-C7-C8-C9 117°; S6-C7-C10-F11 -171°, 0.62
3: C2-C3-C4-C5 -140°; C4-C5-S6-C7 142°; C5-S6-C7-C8 60°; S6-C7-C8-C9 -115°; S6-C7-C10-F11 -177°, 0.80
4: C2-C3-C4-C5 -138°; C4-C5-S6-C7 140°; C5-S6-C7-C8 60°; S6-C7-C8-C9 -116°; S6-C7-C10-F11 -59°, 0.80
5: C2-C3-C4-C5 -145°; C4-C5-S6-C7 152°; C5-S6-C7-C8 -153°; S6-C7-C8-C9 6°; S6-C7-C10-F11 -64°, 0.90

**C#CC/C=C/S[C@H](C=C)CF**

1: C2-C3-C4-C5 -5°; C4-C5-S6-C7 -143°; C5-S6-C7-C8 -165°; S6-C7-C8-C9 9°; S6-C7-C10-F11 -175°, 0.00
2: C2-C3-C4-C5 -119°; C4-C5-S6-C7 143°; C5-S6-C7-C8 60°; S6-C7-C8-C9 -118°; S6-C7-C10-F11 -172°, 0.51
3: C2-C3-C4-C5 5°; C4-C5-S6-C7 139°; C5-S6-C7-C8 62°; S6-C7-C8-C9 112°; S6-C7-C10-F11 -174°, 1.65
4: C2-C3-C4-C5 -125°; C4-C5-S6-C7 -143°; C5-S6-C7-C8 -64°; S6-C7-C8-C9 115°; S6-C7-C10-F11 -177°, 1.81
5: C2-C3-C4-C5 -124°; C4-C5-S6-C7 -140°; C5-S6-C7-C8 -172°; S6-C7-C8-C9 116°; S6-C7-C10-F11 -175°, 2.53

**C#CC/C=C/S[C@H](C=C)CN**

1: C2-C3-C4-C5 126°; C4-C5-S6-C7 141°; C5-S6-C7-C8 63°; S6-C7-C8-C9 -119°; S6-C7-C10-N11 -63°, 0.00
2: C2-C3-C4-C5 -119°; C4-C5-S6-C7 144°; C5-S6-C7-C8 63°; S6-C7-C8-C9 -119°; S6-C7-C10-N11 -63°, 1.41
3: C2-C3-C4-C5 -1°; C4-C5-S6-C7 179°; C5-S6-C7-C8 -61°; S6-C7-C8-C9 117°; S6-C7-C10-N11 63°, 3.81
4: C2-C3-C4-C5 123°; C4-C5-S6-C7 176°; C5-S6-C7-C8 -67°; S6-C7-C8-C9 118°; S6-C7-C10-N11 -64°, 5.18

**C#CC/C=C\S[C@H](C=C)OC**

1: C2-C3-C4-C5 140°; C4-C5-S6-C7 -160°; C5-S6-C7-C8 61°; S6-C7-C8-C9 -123°; S6-C7-O10-C11 -69°, 0.00
2: C2-C3-C4-C5 -120°; C4-C5-S6-C7 -175°; C5-S6-C7-C8 63°; S6-C7-C8-C9 -123°; S6-C7-O10-C11 -68°, 1.07
3: C2-C3-C4-C5 -120°; C4-C5-S6-C7 -167°; C5-S6-C7-C8 62°; S6-C7-C8-C9 -122°; S6-C7-O10-C11 -68°, 1.18
4: C2-C3-C4-C5 -123°; C4-C5-S6-C7 -178°; C5-S6-C7-C8 66°; S6-C7-C8-C9 14°; S6-C7-O10-C11 -66°, 6.36
5: C2-C3-C4-C5 -143°; C4-C5-S6-C7 161°; C5-S6-C7-C8 -173°; S6-C7-C8-C9 -142°; S6-C7-O10-C11 53°, 10.29

**C#CC/C=C\S[C@H](C=C)P(C)C**

1: C2-C3-C4-C5 142°; C4-C5-S6-C7 -149°; C5-S6-C7-C8 -66°; S6-C7-C8-C9 120°; S6-C7-P10-C11 -70°, 0.00
2: C2-C3-C4-C5 -110°; C4-C5-S6-C7 -152°; C5-S6-C7-C8 -69°; S6-C7-C8-C9 120°; S6-C7-P10-C11 -73°, 2.13
3: C2-C3-C4-C5 -140°; C4-C5-S6-C7 153°; C5-S6-C7-C8 -54°; S6-C7-C8-C9 131°; S6-C7-P10-C11 -175°, 3.15
4: C2-C3-C4-C5 145°; C4-C5-S6-C7 -154°; C5-S6-C7-C8 -71°; S6-C7-C8-C9 -12°; S6-C7-P10-C11 -55°, 3.60
5: C2-C3-C4-C5 -141°; C4-C5-S6-C7 159°; C5-S6-C7-C8 -67°; S6-C7-C8-C9 -11°; S6-C7-P10-C11 50°, 3.83

**C#CC/C=C\S[C@H](C=C)c1ccc(C)cc1**

1: C2-C3-C4-C5 140°; C4-C5-S6-C7 -145°; C5-S6-C7-C8 -62°; S6-C7-C8-C9 113°; S6-C7-C10-C11 -117°, 0.00
2: C2-C3-C4-C5 -144°; C4-C5-S6-C7 154°; C5-S6-C7-C8 -173°; S6-C7-C8-C9 -127°; S6-C7-C10-C11 -133°, 1.39
3: C2-C3-C4-C5 143°; C4-C5-S6-C7 -148°; C5-S6-C7-C8 -172°; S6-C7-C8-C9 -128°; S6-C7-C10-C11 50°, 1.93
4: C2-C3-C4-C5 -144°; C4-C5-S6-C7 161°; C5-S6-C7-C8 -60°; S6-C7-C8-C9 114°; S6-C7-C10-C11 -116°, 1.95
5: C2-C3-C4-C5 -148°; C4-C5-S6-C7 162°; C5-S6-C7-C8 -60°; S6-C7-C8-C9 116°; S6-C7-C10-C11 64°, 1.97